Effects of one substituent, computed (gas phase, 298.15 K, from a machine-learned potential, ±0.5 kcal/mol):

**Bond dissociation enthalpy**

substituent: molecule | product | bond dissociation enthalpy (kcal/mol)
carbamoyl: C=CC[SiH2]OCC(N)=O | C=CC[SiH2][O] + [CH2]C(N)=O | 93.8
silyl: C=CC[SiH2]OC[SiH3] | C=CC[SiH2][O] + [CH2][SiH3] | 88.9
methylthio: C=CC[SiH2]OCSC | C=CC[SiH2][O] + [CH2]SC | 89.9
methoxymethyl: C=CC[SiH2]OCCOC | C=CC[SiH2][O] + [CH2]COC | 98.0
4-methylphenyl: C=CC[SiH2]OCc1ccc(C)cc1 | C=CC[SiH2][O] + [CH2]c1ccc(C)cc1 | 84.3
dihydroxyboryl: C=CC[SiH2]OCB(O)O | C=CC[SiH2][O] + [CH2]B(O)O | 91.6
H: C=CC[SiH2]OC | C=CC[SiH2][O] + [CH3] | 93.9
dimethylphosphino: C=CC[SiH2]OCP(C)C | C=CC[SiH2][O] + [CH2]P(C)C | 89.9
trifluoromethyl: C=CC[SiH2]OCC(F)(F)F | C=CC[SiH2][O] + [CH2]C(F)(F)F | 96.4

substituent: molecule | product | bond dissociation enthalpy (kcal/mol)
trifluoromethoxy: COC(CO)COC(F)(F)F | CO[CH]CO + [CH2]OC(F)(F)F | 86.5
difluoromethyl: COC(CO)CC(F)F | CO[CH]CO + [CH2]C(F)F | 89.0
methylthio: COC(CO)CSC | CO[CH]CO + [CH2]SC | 78.2
hydroxy: COC(CO)CO | CO[CH]CO + [CH2]O | 84.1
cyclobutyl: COC(CO)CC1CCC1 | CO[CH]CO + [CH2]C1CCC1 | 85.3
cyanomethyl: COC(CO)CCC#N | CO[CH]CO + [CH2]CC#N | 87.2
4-methoxyphenyl: COc1ccc(CC(CO)OC)cc1 | [CH2]c1ccc(OC)cc1 + CO[CH]CO | 74.5
acetyl: COC(CO)CC(C)=O | CO[CH]CO + [CH2]C(C)=O | 81.0
H: COC(C)CO | CO[CH]CO + [CH3] | 87.4

**Proton affinity**

substituent: molecule | product | proton affinity (kcal/mol)
acetoxy: CC(=O)OC(N)C(=O)OCc1ccccc1 | CC(=O)OC([NH3+])C(=O)OCc1ccccc1 | 218.6
trifluoromethyl: NC(C(=O)OCc1ccccc1)C(F)(F)F | [NH3+]C(C(=O)OCc1ccccc1)C(F)(F)F | 209.5
nitro: NC(C(=O)OCc1ccccc1)[N+](=O)[O-] | [NH3+]C(C(=O)OCc1ccccc1)[N+](=O)[O-] | 204.0
formyl: NC(C=O)C(=O)OCc1ccccc1 | [NH3+]C(C=O)C(=O)OCc1ccccc1 | 219.4
methylsulfonyl: CS(=O)(=O)C(N)C(=O)OCc1ccccc1 | CS(=O)(=O)C([NH3+])C(=O)OCc1ccccc1 | 212.5
tert-butyl: CC(C)(C)C(N)C(=O)OCc1ccccc1 | CC(C)(C)C([NH3+])C(=O)OCc1ccccc1 | 225.1
vinyl: C=CC(N)C(=O)OCc1ccccc1 | C=CC([NH3+])C(=O)OCc1ccccc1 | 221.6
hydroxymethyl: NC(CO)C(=O)OCc1ccccc1 | [NH3+]C(CO)C(=O)OCc1ccccc1 | 223.4
methoxycarbonyl: COC(=O)C(N)C(=O)OCc1ccccc1 | COC(=O)C([NH3+])C(=O)OCc1ccccc1 | 223.7
chloro: NC(Cl)C(=O)OCc1ccccc1 | [NH3+]C(Cl)C(=O)OCc1ccccc1 | 207.6
acetyl: CC(=O)C(N)C(=O)OCc1ccccc1 | CC(=O)C([NH3+])C(=O)OCc1ccccc1 | 225.3
cyano: N#CC(N)C(=O)OCc1ccccc1 | N#CC([NH3+])C(=O)OCc1ccccc1 | 206.1
mercapto: NC(S)C(=O)OCc1ccccc1 | [NH3+]C(S)C(=O)OCc1ccccc1 | 216.0
ethynyl: C#CC(N)C(=O)OCc1ccccc1 | C#CC([NH3+])C(=O)OCc1ccccc1 | 218.6
H: NCC(=O)OCc1ccccc1 | [NH3+]CC(=O)OCc1ccccc1 | 218.8
amino: NC(N)C(=O)OCc1ccccc1 | NC([NH3+])C(=O)OCc1ccccc1 | 222.6
acetamido: CC(=O)NC(N)C(=O)OCc1ccccc1 | CC(=O)NC([NH3+])C(=O)OCc1ccccc1 | 225.1
methylthio: CSC(N)C(=O)OCc1ccccc1 | CSC([NH3+])C(=O)OCc1ccccc1 | 220.8
phenyl: NC(C(=O)OCc1ccccc1)c1ccccc1 | [NH3+]C(C(=O)OCc1ccccc1)c1ccccc1 | 225.2
carboxy: NC(C(=O)O)C(=O)OCc1ccccc1 | [NH3+]C(C(=O)O)C(=O)OCc1ccccc1 | 218.7